Computed conformers (isolated molecules, atoms numbered as in the SMILES, hydrogens last, machine-learned potential, ±0.4 kJ/mol)

CC[C@@H]1CC[C@H](C)C[C@H]1OC

| conformer | shape | ΔE (kJ/mol) |
| --- | --- | --- |
| 1 | C1-C2-C3-C4 -175°; C8-C9-O10-C11 -70°; C2 on C3 axial; C7 on C6 equatorial; O10 on C9 axial | 0.0 |
| 2 | C1-C2-C3-C4 -69°; C8-C9-O10-C11 -81° | 14.3 |
| 3 | C1-C2-C3-C4 61°; C8-C9-O10-C11 -64°; C2 on C3 axial; C7 on C6 equatorial; O10 on C9 axial | 15.8 |
| 4 | C1-C2-C3-C4 -58°; C8-C9-O10-C11 -67° | 16.4 |
| 5 | C1-C2-C3-C4 -163°; C8-C9-O10-C11 -66° | 16.8 |

CC[C@@H]1CC[C@H](C)N1

| conformer | shape | ΔE (kJ/mol) |
| --- | --- | --- |
| 1 | C1-C2-C3-C4 179° | 0.0 |
| 2 | C1-C2-C3-C4 -65° | 0.7 |
| 3 | C1-C2-C3-C4 -174° | 3.4 |
| 4 | C1-C2-C3-C4 61° | 4.5 |
| 5 | C1-C2-C3-C4 67° | 7.3 |

CC[C@@H]1CC[C@@](/C=C(/Cl)c2ccc(NC)nc2)(B(O)O)C[C@@H]1Cl

| conformer | shape | ΔE (kJ/mol) |
| --- | --- | --- |
| 1 | C1-C2-C3-C4 -127°; C5-C6-C7-C8 136°; C7-C8-C10-C11 -120°; C12-C13-N14-C15 -17°; C5-C6-B18-O19 125°; C2 on C3 axial; C7 on C6 equatorial; B18 on C6 axial; Cl23 on C22 equatorial | 0.0 |
| 2 | C1-C2-C3-C4 -126°; C5-C6-C7-C8 92°; C7-C8-C10-C11 106°; C12-C13-N14-C15 9°; C5-C6-B18-O19 169°; C2 on C3 axial; C7 on C6 equatorial; B18 on C6 axial; Cl23 on C22 equatorial | 1.9 |
| 3 | C1-C2-C3-C4 -72°; C5-C6-C7-C8 50°; C7-C8-C10-C11 63°; C12-C13-N14-C15 169°; C5-C6-B18-O19 24° | 17.6 |
| 4 | C1-C2-C3-C4 -72°; C5-C6-C7-C8 32°; C7-C8-C10-C11 -116°; C12-C13-N14-C15 -14°; C5-C6-B18-O19 -22° | 21.0 |
| 5 | C1-C2-C3-C4 -175°; C5-C6-C7-C8 14°; C7-C8-C10-C11 100°; C12-C13-N14-C15 169°; C5-C6-B18-O19 153° | 24.0 |